## Effects of one substituent (calculated, isolated molecules, 298.15 K, ±2 kJ/mol)

### Bond dissociation enthalpy

substituent	molecule	product	bond dissociation enthalpy (kJ/mol)
mercapto	O=C(OCBr)c1cccc(S)c1	O=C(OCBr)c1c[c]cc(S)c1 + [H]	473.6
tert-butyl	CC(C)(C)c1cccc(C(=O)OCBr)c1	CC(C)(C)c1c[c]cc(C(=O)OCBr)c1 + [H]	471.9
ethynyl	C#Cc1cccc(C(=O)OCBr)c1	C#Cc1c[c]cc(C(=O)OCBr)c1 + [H]	474.5
acetamido	CC(=O)Nc1cccc(C(=O)OCBr)c1	CC(=O)Nc1c[c]cc(C(=O)OCBr)c1 + [H]	467.7
dimethylamino	CN(C)c1cccc(C(=O)OCBr)c1	CN(C)c1c[c]cc(C(=O)OCBr)c1 + [H]	471.2
cyano	N#Cc1cccc(C(=O)OCBr)c1	N#Cc1c[c]cc(C(=O)OCBr)c1 + [H]	476.5
H	O=C(OCBr)c1ccccc1	O=C(OCBr)c1c[c]ccc1 + [H]	473.4
chloro	O=C(OCBr)c1cccc(Cl)c1	O=C(OCBr)c1c[c]cc(Cl)c1 + [H]	474.5

### Deprotonation enthalpy

substituent	molecule	product	deprotonation enthalpy (kJ/mol)
acetyl	CC(=O)C1CC(=O)N(F)C1	CC(=O)[C-]1CC(=O)N(F)C1	1464.1
methoxycarbonyl	COC(=O)C1CC(=O)N(F)C1	COC(=O)[C-]1CC(=O)N(F)C1	1479.1
carboxy	O=C(O)C1CC(=O)N(F)C1	O=C(O)[C-]1CC(=O)N(F)C1	1465.4
carbamoyl	NC(=O)C1CC(=O)N(F)C1	NC(=O)[C-]1CC(=O)N(F)C1	1492.4
formyl	O=CC1CC(=O)N(F)C1	O=C[C-]1CC(=O)N(F)C1	1446.4
cyano	N#CC1CC(=O)N(F)C1	N#C[C-]1CC(=O)N(F)C1	1480.1
methylsulfonyl	CS(=O)(=O)C1CC(=O)N(F)C1	CS(=O)(=O)[C-]1CC(=O)N(F)C1	1463.9
nitro	O=C1CC([N+](=O)[O-])CN1F	O=C1C[C-]([N+](=O)[O-])CN1F	1411.3